# Calculated proton affinities (isolated molecules, 298.15 K, from a machine-learned potential, ±2 kJ/mol)

## CS(=O)(=O)c1ccc2ccc(C(=O)O)cc2n1

ion formed: atom, proton affinity (kJ/mol)
CS(=O)(=O)c1ccc2ccc(C(=O)O)cc2[nH+]1: N, 909.2
CS(=O)(=[OH+])c1ccc2ccc(C(=O)O)cc2n1: O, 844.3
CS(=O)(=O)c1ccc2ccc(C(O)=[OH+])cc2n1: O, 806.7

## COC(=O)C(N)C(=O)OCC(F)(F)F

COC(=O)C([NH3+])C(=O)OCC(F)(F)F: N, 905.9
COC(=[OH+])C(N)C(=O)OCC(F)(F)F: O, 862.7

## Cc1cncn1CCO

Cc1c[nH+]cn1CCO: N, 993.4
Cc1cncn1CC[OH2+]: O, 772.6